Geometry of CO[C@H]1NC[C@](C(C)C)(C(F)F)N1, C8H16F2N2O, calculated (gas phase, Å, at the energy minimum):

29
C8H16F2N2O
N 0.582 -1.022 -0.067
H -1.934 -1.953 -0.406
H 1.383 -0.691 0.452
C 0.656 1.408 -0.765
O -0.245 -0.898 2.086
C -0.421 -1.541 0.843
H -0.196 1.865 1.204
H 2.019 1.284 -2.476
H -0.894 -2.491 3.245
F -0.419 0.488 -3.190
C -1.091 -1.426 3.091
H 1.454 1.282 1.257
H 0.023 2.108 -1.316
H -2.193 0.126 -1.273
C -0.028 0.031 -0.890
C 0.756 1.889 0.680
C 0.055 -0.460 -2.331
H 1.126 2.913 0.690
C -1.503 0.036 -0.439
C 2.048 1.436 -1.399
H -0.867 -0.886 4.005
H 1.064 -0.732 -2.631
H 2.696 0.672 -0.963
F -0.734 -1.558 -2.509
H -1.684 0.862 0.245
H -2.140 -1.293 2.826
H -0.324 -2.622 0.981
H 2.516 2.402 -1.217
N -1.705 -1.232 0.265

Rotational constants (GHz): 1.162, 0.645, 0.487